# Reaction enthalpies from bond strengths (computed, gas phase, 298.15 K, bond dissociation enthalpies in kJ/mol, from a machine-learned potential, ±3 kJ/mol)

CC(=O)OCOC(=O)NCC(F)(F)F + ClCl → CC(=O)OCl + O=C(NCC(F)(F)F)OCCl: ΔH 77.4 kJ/mol
  broken: O-C in CC(=O)OCOC(=O)NCC(F)(F)F 378.4, Cl-Cl in ClCl 242.0
  formed: O-Cl in CC(=O)OCl 196.7, C-Cl in O=C(NCC(F)(F)F)OCCl 346.3